# Deprotonation enthalpies (computed, isolated molecules, 298.15 K, from a machine-learned potential, ±2 kJ/mol)

## CC(C)CCCCCC=O

| ion formed | atom | deprotonation enthalpy (kJ/mol) |
| --- | --- | --- |
| CC(C)CCCC[CH-]C=O | C | 1511.8 |

## NC(CC(F)F)C(=O)O

| ion formed | atom | deprotonation enthalpy (kJ/mol) |
| --- | --- | --- |
| NC(CC(F)F)C(=O)[O-] | O | 1396.0 |
| N[C-](CC(F)F)C(=O)O | C | 1505.1 |

## NCc1cccc(OCC(F)(F)F)c1

| ion formed | atom | deprotonation enthalpy (kJ/mol) |
| --- | --- | --- |
| [NH-]Cc1cccc(OCC(F)(F)F)c1 | N | 1620.2 |

## CC(=O)OCNC(=O)OCC=O

| ion formed | atom | deprotonation enthalpy (kJ/mol) |
| --- | --- | --- |
| CC(=O)OC[N-]C(=O)OCC=O | N | 1444.3 |
| CC(=O)OCNC(=O)O[CH-]C=O | C | 1445.6 |
| [CH2-]C(=O)OCNC(=O)OCC=O | C | 1497.7 |

## NC1CCN([N+](=O)[O-])C(=O)C1

| ion formed | atom | deprotonation enthalpy (kJ/mol) |
| --- | --- | --- |
| NC1[CH-]C(=O)N([N+](=O)[O-])CC1 | C | 1478.0 |
| [NH-]C1CCN([N+](=O)[O-])C(=O)C1 | N | 1565.4 |

## O=C(O)c1cccc(S(=O)(=O)NCS)c1

| ion formed | atom | deprotonation enthalpy (kJ/mol) |
| --- | --- | --- |
| O=C([O-])c1cccc(S(=O)(=O)NCS)c1 | O | 1379.9 |
| O=C(O)c1cccc(S(=O)(=O)NC[S-])c1 | S | 1386.8 |
| O=C(O)c1cccc(S(=O)(=O)[N-]CS)c1 | N | 1390.3 |

## NC(C=O)C(=O)NCCO

| ion formed | atom | deprotonation enthalpy (kJ/mol) |
| --- | --- | --- |
| N[C-](C=O)C(=O)NCCO | C | 1392.9 |
| NC(C=O)C(=O)[N-]CCO | N | 1444.5 |
| NC(C=O)C(=O)NCC[O-] | O | 1513.0 |

## O=[N+]([O-])C1OC(F)CC1C(F)(F)[N+](=O)[O-]

| ion formed | atom | deprotonation enthalpy (kJ/mol) |
| --- | --- | --- |
| O=[N+]([O-])[C-]1OC(F)CC1C(F)(F)[N+](=O)[O-] | C | 1436.3 |

## C=CCC(=O)N(C)CC1CC1

| ion formed | atom | deprotonation enthalpy (kJ/mol) |
| --- | --- | --- |
| C=C[CH-]C(=O)N(C)CC1CC1 | C | 1503.8 |